## Computed bonds broken and formed (gas phase, 298.15 K, bond dissociation enthalpies in kcal/mol, ±0.5 kcal/mol)

O=[N+]([O-])OCC=CCCl + S (hydrogen sulfide) → SC=CCCl + CO[N+](=O)[O-] (methyl nitrate)
Broken: C-C in O=[N+]([O-])OCC=CCCl 101.1, S-H in S (hydrogen sulfide) 90.9
Formed: C-S in SC=CCCl 87.1, C-H in CO[N+](=O)[O-] (methyl nitrate) 100.2
ΔH = 192.0 - 187.3 = 4.7 kcal/mol

OCCC=CCC1CC1 + Br (hydrogen bromide) → OCCC=CCBr + C1CC1 (cyclopropane)
Broken: C-C in OCCC=CCC1CC1 84.5, Br-H in Br (hydrogen bromide) 87.2
Formed: C-Br in OCCC=CCBr 57.0, C-H in C1CC1 (cyclopropane) 108.7
ΔH = 171.7 - 165.7 = 6.0 kcal/mol